# Conformers, computed (gas phase, atoms numbered as in the SMILES, hydrogens last, ±0.1 kcal/mol)

## C[Si](C)(C)CC(=O)OC(=O)CCN

{"conformer": "1", "shape": "C1-Si2-C5-C6 65°; Si2-C5-C6-O7 94°; C5-C6-O8-C9 -63°; C6-O8-C9-O10 -9°; O8-C9-C11-C12 -178°", "delta_e_kcal_per_mol": 0.00}
{"conformer": "2", "shape": "C1-Si2-C5-C6 -45°; Si2-C5-C6-O7 98°; C5-C6-O8-C9 -173°; C6-O8-C9-O10 -141°; O8-C9-C11-C12 161°", "delta_e_kcal_per_mol": 0.41}
{"conformer": "3", "shape": "C1-Si2-C5-C6 60°; Si2-C5-C6-O7 89°; C5-C6-O8-C9 -161°; C6-O8-C9-O10 33°; O8-C9-C11-C12 -179°", "delta_e_kcal_per_mol": 0.76}
{"conformer": "4", "shape": "C1-Si2-C5-C6 66°; Si2-C5-C6-O7 97°; C5-C6-O8-C9 -54°; C6-O8-C9-O10 -10°; O8-C9-C11-C12 173°", "delta_e_kcal_per_mol": 1.84}
{"conformer": "5", "shape": "C1-Si2-C5-C6 -59°; Si2-C5-C6-O7 86°; C5-C6-O8-C9 168°; C6-O8-C9-O10 129°; O8-C9-C11-C12 128°", "delta_e_kcal_per_mol": 2.08}

## C=C/C=C(/C(C)=O)C(=O)CC(=O)O

{"conformer": "1", "shape": "C1-C2-C3-C4 180°; C3-C4-C5-C6 -12°; C3-C4-C8-O9 -35°; C4-C8-C10-C11 -40°; C8-C10-C11-O12 -4°", "delta_e_kcal_per_mol": 0.00}
{"conformer": "2", "shape": "C1-C2-C3-C4 -180°; C3-C4-C5-C6 2°; C3-C4-C8-O9 53°; C4-C8-C10-C11 77°; C8-C10-C11-O12 2°", "delta_e_kcal_per_mol": 0.66}
{"conformer": "3", "shape": "C1-C2-C3-C4 -179°; C3-C4-C5-C6 -5°; C3-C4-C8-O9 -47°; C4-C8-C10-C11 -146°; C8-C10-C11-O12 150°; hydrogen bond O13-H···O9 1.78 Å", "delta_e_kcal_per_mol": 1.19}
{"conformer": "4", "shape": "C1-C2-C3-C4 179°; C3-C4-C5-C6 -22°; C3-C4-C8-O9 44°; C4-C8-C10-C11 54°; C8-C10-C11-O12 89°; hydrogen bond O13-H···O7 1.84 Å", "delta_e_kcal_per_mol": 2.80}

## C=C/C=C(\C(C)=O)C(=O)CC(=O)O

{"conformer": "1", "shape": "C1-C2-C3-C4 180°; C3-C4-C5-C6 52°; C3-C4-C8-O9 0°; C4-C8-C10-C11 59°; C8-C10-C11-O12 -10°", "delta_e_kcal_per_mol": 0.00}
{"conformer": "2", "shape": "C1-C2-C3-C4 180°; C3-C4-C5-C6 -135°; C3-C4-C8-O9 -162°; C4-C8-C10-C11 67°; C8-C10-C11-O12 16°", "delta_e_kcal_per_mol": 0.79}
{"conformer": "3", "shape": "C1-C2-C3-C4 -180°; C3-C4-C5-C6 131°; C3-C4-C8-O9 -179°; C4-C8-C10-C11 66°; C8-C10-C11-O12 -122°", "delta_e_kcal_per_mol": 0.95}
{"conformer": "4", "shape": "C1-C2-C3-C4 -179°; C3-C4-C5-C6 134°; C3-C4-C8-O9 171°; C4-C8-C10-C11 -172°; C8-C10-C11-O12 169°; hydrogen bond O13-H···O9 1.71 Å", "delta_e_kcal_per_mol": 1.17}
{"conformer": "5", "shape": "C1-C2-C3-C4 -179°; C3-C4-C5-C6 37°; C3-C4-C8-O9 -26°; C4-C8-C10-C11 -59°; C8-C10-C11-O12 -16°", "delta_e_kcal_per_mol": 2.11}